## Acidities of C=CCNC(=O)CCl, computed (gas phase, 298.15 K, machine-learned potential, ±0.02 eV)

{"ion_formed": "C=CC[N-]C(=O)CCl", "atom": "N", "deprotonation_enthalpy_ev": 15.266}
{"ion_formed": "C=CCNC(=O)[CH-]Cl", "atom": "C", "deprotonation_enthalpy_ev": 15.858}